## Tautomers (calculated, isolated molecules, 298.15 K, ±1.4 kJ/mol)

{"tautomer_a": "CSC(=O)CCCl", "tautomer_b": "CSC(O)=CCCl", "delta_h_a_to_b_kj_per_mol": 81, "delta_g_a_to_b_kj_per_mol": 79}
{"tautomer_a": "O=C(O)NC1CO1", "tautomer_b": "OC(O)=NC1CO1", "delta_h_a_to_b_kj_per_mol": 58, "delta_g_a_to_b_kj_per_mol": 62}